Calculated geometry (gas phase, Å, at the energy minimum)

41
C16H18N4OSSi
C 2.71 2.87 1.54
C -0.63 -1.53 2.06
C -0.63 -0.69 -5.41
H 0.69 -3.26 -3.89
H -2.79 0.05 -3.11
H -0.94 -2.51 1.73
C 0.50 -0.24 -1.36
C 0.14 1.73 5.55
C -0.26 -1.00 -0.33
N 1.91 0.96 -2.40
C -0.36 -3.14 -3.62
H 3.35 2.69 2.40
N 1.50 0.59 -1.17
H -2.79 -1.43 -2.13
Si -0.87 -1.37 -3.71
H 2.56 1.97 0.96
H -3.30 -1.48 -3.82
N 1.19 0.39 -3.31
S 1.14 3.58 2.10
H 0.90 3.65 4.91
H -0.95 -3.73 -4.33
C -0.22 -0.58 1.08
C 0.17 0.68 1.47
H 0.46 1.42 0.73
H 3.17 3.63 0.91
C 0.58 2.67 4.59
C -0.64 -1.18 3.38
H -0.95 -1.90 4.13
C 0.18 1.06 2.83
H -0.52 -3.56 -2.63
H -0.85 0.38 -5.45
C -0.25 0.48 5.17
N 0.28 -0.39 -2.69
H 0.40 -0.83 -5.76
C -2.60 -1.03 -3.12
H -0.58 -0.25 5.90
H 0.12 2.01 6.60
C -0.24 0.11 3.80
C 0.61 2.35 3.25
O -0.88 -1.98 -0.70
H -1.30 -1.20 -6.10
SMILES: CSc1cccc2ccc(C(=O)c3nnnn3[Si](C)(C)C)cc12

22
C6H13NOSi
C -0.03 0.79 -0.19
H 2.61 2.07 2.49
C 1.39 2.32 0.77
Si -0.60 -0.95 -0.64
H 0.24 -3.19 -0.04
C 0.52 -2.17 0.20
H 1.86 3.67 2.35
O 1.51 3.13 -0.12
H 0.51 -0.97 -2.85
H -3.01 -0.37 -0.51
H 0.91 2.25 2.85
H 0.48 -2.05 1.28
H -2.44 -1.03 1.02
H -1.13 -0.34 -2.98
H 1.56 -2.01 -0.11
H -2.77 -2.11 -0.34
H -0.57 1.68 -0.56
C -0.52 -1.09 -2.50
C 1.71 2.61 2.21
N 1.01 0.98 0.54
C -2.37 -1.13 -0.06
H -0.87 -2.07 -2.83
SMILES: CC(=O)/N=C/[Si](C)(C)C

23
C5H8BN3O5S
H -2.80 -0.54 -3.68
N 1.22 1.78 0.45
H 0.31 -2.13 4.32
S -0.69 -0.07 -3.24
C 1.76 1.99 1.62
N -2.21 -0.56 -2.86
O 0.62 -1.33 3.91
C -0.18 -0.00 -0.54
C 0.71 0.05 1.86
N 1.48 0.99 2.50
O 0.20 -1.18 -3.37
O -0.51 -2.19 2.01
C 0.56 0.57 0.58
H 2.36 2.85 1.89
H -0.90 1.66 -1.67
H 1.78 0.91 3.45
B 0.23 -1.24 2.60
H -0.69 -1.97 1.08
C -0.21 0.83 -1.80
H 0.77 1.25 -2.00
O -0.84 0.87 -4.31
H -2.21 -1.45 -2.37
O -0.75 -1.08 -0.46
SMILES: NS(=O)(=O)CC(=O)c1nc[nH]c1B(O)O

50
C13H26N6O3SSi
H 2.69 -3.05 0.07
H -0.27 4.82 2.17
C -0.18 -1.20 -0.42
H 2.53 -2.82 2.59
C 2.80 -3.88 2.52
C -2.57 6.00 0.18
H 1.79 -6.04 -1.90
C -1.18 4.22 2.21
H -0.53 -4.20 0.28
C -3.57 3.14 0.61
H 2.61 -4.37 3.47
N 1.44 1.00 1.72
N 1.19 -0.19 1.34
C 2.31 -4.07 0.02
H 2.59 -3.77 -2.64
H 0.90 -3.42 -3.05
H 3.15 -4.69 -0.30
H 3.86 -3.92 2.27
H -3.23 6.05 -0.69
N -1.58 4.10 -2.11
S -0.98 1.83 -1.16
H 0.09 -5.64 -2.16
C 1.20 -4.16 -1.03
H 0.86 3.91 0.08
O 1.07 -5.28 1.68
H -1.73 5.10 -2.11
C -0.10 -3.56 -0.49
H -1.70 6.62 -0.00
O 0.19 -2.31 0.19
H -4.34 3.57 1.25
O -0.84 -1.07 -1.41
H -0.90 3.21 2.52
H -1.83 4.65 2.97
N 0.77 1.92 0.96
Si -2.07 4.24 0.57
H -0.82 -3.38 -1.28
H -3.99 3.03 -0.40
H -0.99 3.88 -2.91
C 0.91 -5.60 -1.43
H 0.63 -6.20 -0.57
H -3.33 2.14 0.98
N 0.32 -0.09 0.29
H -3.11 6.42 1.03
H 1.81 -2.31 -2.02
C -0.92 3.70 -0.87
C 0.08 1.24 0.07
N 0.39 4.27 -0.74
C 1.96 -4.50 1.43
H 0.96 4.07 -1.55
C 1.65 -3.37 -2.26
SMILES: CC(=O)CC(C)(C)COC(=O)n1nnnc1SC(N)(N)[Si](C)(C)C

24
C8H11NO4
C 0.84 3.35 1.47
C 0.35 1.17 0.21
C 0.04 -3.88 -0.06
O 0.73 -1.70 0.67
C 0.51 2.69 0.16
H -1.54 -0.21 -2.03
H 0.91 -4.24 0.47
H 0.81 4.43 1.36
H -1.33 -2.39 -1.57
H 1.22 -0.09 -1.34
H 1.09 0.74 0.88
H 0.13 3.02 2.23
N -0.67 -1.80 -1.10
H -0.85 -4.18 0.49
H 1.83 3.03 1.79
C -0.92 -0.38 -1.15
C -1.01 0.83 0.82
C 0.33 0.50 -1.16
H 0.23 1.26 -1.93
O 0.38 3.31 -0.87
H -0.00 -4.31 -1.06
O -1.70 0.03 -0.02
C 0.08 -2.37 -0.11
O -1.46 1.20 1.86
SMILES: CC(=O)N[C@@H]1C[C@@H](C(C)=O)C(=O)O1